Relaxed molecules: calculated positions (Å); atoms in the order of the SMILES, hydrogens last

## Cc1ccc([C@@H]2C[C@H]2CC#N)cc1

{"atoms": ["C", "C", "C", "C", "C", "C", "C", "C", "C", "C", "N", "C", "C", "H", "H", "H", "H", "H", "H", "H", "H", "H", "H", "H", "H", "H"],
 "positions": [[-1.226, -4.26, 0.338], [-0.655, -2.88, 0.17], [-0.906, -1.882, 1.112], [-0.404, -0.598, 0.954], [0.371, -0.267, -0.161], [0.919, 1.097, -0.365], [1.33, 1.959, 0.805], [0.115, 2.315, 0.012], [0.155, 3.518, -0.9], [-0.089, 4.764, -0.169], [-0.285, 5.736, 0.426], [0.624, -1.263, -1.101], [0.121, -2.549, -0.936], [-2.249, -4.306, -0.04], [-1.249, -4.55, 1.387], [-0.638, -4.996, -0.207], [-1.5, -2.116, 1.987], [-0.617, 0.146, 1.71], [1.525, 1.201, -1.256], [1.192, 1.547, 1.794], [2.207, 2.579, 0.687], [-0.844, 2.122, 0.474], [1.133, 3.591, -1.377], [-0.589, 3.432, -1.692], [1.227, -1.032, -1.97], [0.338, -3.305, -1.68]]}

Bonds of each atom but hydrogen, with their lengths:
C1: C2 1.503, H14 1.092, H15 1.089, H16 1.088
C2: C1 1.503, C3 1.395, C13 1.391
C3: C2 1.395, C4 1.388, H17 1.083
C4: C3 1.388, C5 1.398, H18 1.082
C5: C4 1.398, C6 1.484, C12 1.393
C6: C5 1.484, C7 1.510, C8 1.507, H19 1.083
C7: C6 1.510, C8 1.494, H20 1.080, H21 1.080
C8: C6 1.507, C7 1.494, C9 1.510, H22 1.082
C9: C8 1.510, C10 1.465, H23 1.091, H24 1.090
C10: C9 1.465, N11 1.156
N11: C10 1.156
C12: C5 1.393, C13 1.391, H25 1.083
C13: C2 1.391, C12 1.391, H26 1.083

Triple bond: C10#N11
Aromatic bonds: C2:C3, C2:C13, C3:C4, C4:C5, C5:C12, C12:C13

## N#Cc1ccc(/C=C/CCl)cc1

{"atoms": ["N", "C", "C", "C", "C", "C", "C", "C", "C", "Cl", "C", "C", "H", "H", "H", "H", "H", "H", "H", "H"],
 "positions": [[-4.828, 1.938, 1.512], [-3.82, 1.464, 1.193], [-2.571, 0.882, 0.796], [-1.417, 1.669, 0.748], [-0.213, 1.108, 0.363], [-0.133, -0.245, 0.012], [1.118, -0.88, -0.415], [2.254, -0.251, -0.735], [3.473, -0.977, -1.172], [4.811, -0.713, -0.001], [-1.294, -1.022, 0.077], [-2.507, -0.47, 0.462], [-1.473, 2.714, 1.02], [0.673, 1.725, 0.346], [1.092, -1.963, -0.486], [2.33, 0.829, -0.688], [3.305, -2.048, -1.227], [3.843, -0.614, -2.126], [-1.244, -2.071, -0.182], [-3.399, -1.077, 0.504]]}

Bonds of each atom but hydrogen, with their lengths:
N1: C2 1.159
C2: N1 1.159, C3 1.434
C3: C2 1.434, C4 1.398, C12 1.394
C4: C3 1.398, C5 1.383, H13 1.081
C5: C4 1.383, C6 1.400, H14 1.080
C6: C5 1.400, C7 1.466, C11 1.399
C7: C6 1.466, C8 1.337, H15 1.086
C8: C7 1.337, C9 1.485, H16 1.084
C9: C8 1.485, Cl10 1.798, H17 1.085, H18 1.086
Cl10: C9 1.798
C11: C6 1.399, C12 1.387, H19 1.082
C12: C3 1.394, C11 1.387, H20 1.080

Double bond: C7=C8
Triple bond: N1#C2
Aromatic bonds: C3:C4, C3:C12, C4:C5, C5:C6, C6:C11, C11:C12

## CO/C=C(/O)Cc1ccc([N+](=O)[O-])cc1

{"atoms": ["C", "O", "C", "C", "O", "C", "C", "C", "C", "C", "N", "O", "O", "C", "C", "H", "H", "H", "H", "H", "H", "H", "H", "H", "H", "H"],
 "positions": [[-0.546, 1.806, 3.8], [-0.404, 1.325, 2.472], [-1.51, 0.638, 2.043], [-1.388, -0.499, 1.357], [-2.45, -1.157, 0.792], [-0.086, -1.168, 1.057], [0.39, -0.837, -0.335], [0.115, -1.682, -1.408], [0.527, -1.355, -2.693], [1.219, -0.17, -2.883], [1.661, 0.183, -4.237], [1.374, -0.582, -5.147], [2.29, 1.222, -4.376], [1.508, 0.694, -1.838], [1.084, 0.354, -0.562], [0.333, 2.406, 4.012], [-0.608, 0.977, 4.508], [-1.439, 2.426, 3.893], [-2.475, 1.102, 2.236], [-3.246, -0.631, 0.9], [0.65, -0.836, 1.787], [-0.222, -2.245, 1.161], [-0.43, -2.6, -1.237], [0.322, -1.995, -3.536], [2.049, 1.606, -2.033], [1.283, 1.017, 0.268]]}

Bonds of each atom but hydrogen, with their lengths:
C1: O2 1.420, H16 1.085, H17 1.092, H18 1.091
O2: C1 1.420, C3 1.371
C3: O2 1.371, C4 1.334, H19 1.088
C4: C3 1.334, O5 1.371, C6 1.494
O5: C4 1.371, H20 0.960
C6: C4 1.494, C7 1.508, H21 1.088, H22 1.091
C7: C6 1.508, C8 1.393, C15 1.397
C8: C7 1.393, C9 1.388, H23 1.081
C9: C8 1.388, C10 1.385, H24 1.078
C10: C9 1.385, N11 1.467, C14 1.386
N11: C10 1.467, O12 1.223, O13 1.222
O12: N11 1.223
O13: N11 1.222
C14: C10 1.386, C15 1.387, H25 1.078
C15: C7 1.397, C14 1.387, H26 1.081

Double bonds: C3=C4, N11=O12
Aromatic bonds: C7:C8, C7:C15, C8:C9, C9:C10, C10:C14, C14:C15

## C/C(=C\C#N)[Si](C)(C)C

{"atoms": ["C", "C", "C", "C", "N", "Si", "C", "C", "C", "H", "H", "H", "H", "H", "H", "H", "H", "H", "H", "H", "H", "H"],
 "positions": [[1.295, -0.812, 1.621], [0.7, 0.257, 0.751], [1.039, 1.552, 0.9], [1.975, 2.011, 1.883], [2.733, 2.389, 2.674], [-0.551, -0.193, -0.592], [-0.83, -2.037, -0.562], [-2.145, 0.712, -0.245], [0.137, 0.333, -2.244], [1.997, -0.411, 2.35], [0.508, -1.347, 2.155], [1.813, -1.553, 1.011], [0.612, 2.328, 0.277], [0.092, -2.587, -0.749], [-1.546, -2.318, -1.335], [-1.231, -2.368, 0.396], [-2.898, 0.477, -0.999], [-1.994, 1.792, -0.251], [-2.549, 0.44, 0.731], [1.087, -0.162, -2.451], [-0.555, 0.086, -3.05], [0.312, 1.409, -2.272]]}

Bonds of each atom but hydrogen, with their lengths:
C1: C2 1.501, H10 1.089, H11 1.091, H12 1.091
C2: C1 1.501, C3 1.347, Si6 1.890
C3: C2 1.347, C4 1.433, H13 1.083
C4: C3 1.433, N5 1.159
N5: C4 1.159
Si6: C2 1.890, C7 1.865, C8 1.866, C9 1.865
C7: Si6 1.865, H14 1.090, H15 1.090, H16 1.090
C8: Si6 1.866, H17 1.091, H18 1.091, H19 1.091
C9: Si6 1.865, H20 1.091, H21 1.091, H22 1.090

Double bond: C2=C3
Triple bond: C4#N5

## C#CCc1cccc(-c2ccc(N)cc2)c1

{"atoms": ["C", "C", "C", "C", "C", "C", "C", "C", "C", "C", "C", "C", "N", "C", "C", "C", "H", "H", "H", "H", "H", "H", "H", "H", "H", "H", "H", "H", "H"],
 "positions": [[-4.782, -3.669, 0.282], [-3.85, -3.09, -0.216], [-2.724, -2.388, -0.824], [-2.12, -1.295, 0.036], [-2.784, -0.764, 1.136], [-2.201, 0.269, 1.864], [-0.961, 0.774, 1.503], [-0.277, 0.252, 0.399], [1.044, 0.781, 0.006], [1.325, 2.148, 0.08], [2.562, 2.652, -0.292], [3.569, 1.798, -0.745], [4.795, 2.309, -1.176], [3.299, 0.431, -0.821], [2.057, -0.064, -0.452], [-0.875, -0.782, -0.321], [-5.6, -4.186, 0.719], [-1.949, -3.114, -1.072], [-3.054, -1.954, -1.77], [-3.749, -1.16, 1.423], [-2.714, 0.673, 2.726], [-0.503, 1.558, 2.091], [0.554, 2.833, 0.41], [2.748, 3.718, -0.244], [5.554, 1.649, -1.135], [5.05, 3.183, -0.748], [4.069, -0.247, -1.166], [1.88, -1.131, -0.496], [-0.368, -1.181, -1.191]]}

Bonds of each atom but hydrogen, with their lengths:
C1: C2 1.205, H17 1.062
C2: C1 1.205, C3 1.460
C3: C2 1.460, C4 1.516, H18 1.091, H19 1.092
C4: C3 1.516, C5 1.390, C16 1.393
C5: C4 1.390, C6 1.392, H20 1.082
C6: C5 1.392, C7 1.387, H21 1.081
C7: C6 1.387, C8 1.400, H22 1.082
C8: C7 1.400, C9 1.476, C16 1.395
C9: C8 1.476, C10 1.398, C15 1.396
C10: C9 1.398, C11 1.387, H23 1.083
C11: C10 1.387, C12 1.396, H24 1.083
C12: C11 1.396, N13 1.396, C14 1.395
N13: C12 1.396, H25 1.007, H26 1.006
C14: C12 1.395, C15 1.387, H27 1.082
C15: C9 1.396, C14 1.387, H28 1.082
C16: C4 1.393, C8 1.395, H29 1.083

Triple bond: C1#C2
Aromatic bonds: C4:C5, C4:C16, C5:C6, C6:C7, C7:C8, C8:C16, C9:C10, C9:C15, C10:C11, C11:C12, C12:C14, C14:C15

## C=C/C=C(\Oc1ccccc1)C(=O)C=C

{"atoms": ["C", "C", "C", "C", "O", "C", "C", "C", "C", "C", "C", "C", "O", "C", "C", "H", "H", "H", "H", "H", "H", "H", "H", "H", "H", "H", "H"],
 "positions": [[-4.079, -0.342, -1.932], [-3.021, -0.045, -1.165], [-1.743, 0.342, -1.721], [-0.662, 0.647, -0.986], [-0.745, 0.702, 0.388], [0.039, -0.185, 1.093], [0.253, 0.118, 2.434], [1.022, -0.737, 3.21], [1.579, -1.886, 2.653], [1.352, -2.176, 1.315], [0.576, -1.332, 0.524], [0.625, 1.061, -1.621], [0.817, 0.854, -2.805], [1.62, 1.757, -0.763], [2.815, 2.086, -1.259], [-4.016, -0.296, -3.011], [-5.022, -0.637, -1.497], [-3.097, -0.094, -0.087], [-1.629, 0.403, -2.795], [-0.185, 1.017, 2.845], [1.192, -0.502, 4.251], [2.181, -2.546, 3.259], [1.775, -3.069, 0.875], [0.391, -1.567, -0.515], [1.348, 1.99, 0.255], [3.063, 1.837, -2.282], [3.549, 2.602, -0.658]]}

Bonds of each atom but hydrogen, with their lengths:
C1: C2 1.340, H16 1.082, H17 1.080
C2: C1 1.340, C3 1.446, H18 1.082
C3: C2 1.446, C4 1.342, H19 1.082
C4: C3 1.342, O5 1.378, C12 1.494
O5: C4 1.378, C6 1.378
C6: O5 1.378, C7 1.391, C11 1.388
C7: C6 1.391, C8 1.387, H20 1.081
C8: C7 1.387, C9 1.393, H21 1.081
C9: C8 1.393, C10 1.388, H22 1.079
C10: C9 1.388, C11 1.393, H23 1.082
C11: C6 1.388, C10 1.393, H24 1.081
C12: C4 1.494, O13 1.217, C14 1.487
O13: C12 1.217
C14: C12 1.487, C15 1.335, H25 1.079
C15: C14 1.335, H26 1.082, H27 1.080

Double bonds: C1=C2, C3=C4, C12=O13, C14=C15
Aromatic bonds: C6:C7, C6:C11, C7:C8, C8:C9, C9:C10, C10:C11